Tautomers (computed, gas phase, 298.15 K, ±2 kJ/mol):

tautomer A	tautomer B	ΔH (A to B) (kJ/mol)	ΔG (A to B) (kJ/mol)	B at equilibrium (%)
C=C(C)C(=O)C=C(O)CC(=O)O	C=C(C)C(O)=CC(=O)CC(=O)O	-6.5	-5.0	88
C=C(C)C(=O)CC(=O)C=C(O)O	C=C(C)C(O)=CC(=O)CC(=O)O	-31.5	-31.6	>99
C=C(C)C(=O)C=C(O)C=C(O)O	C=C(C)C(O)=CC(=O)CC(=O)O	-47.7	-49.7	>99
C=C(C)C(O)=CC(O)=CC(=O)O	C=C(C)C(O)=CC(=O)CC(=O)O	-12.4	-14.3	>99
C=C(O)NC=C(O)C=C(O)C(=C)C	C=C(C)C(O)=CC(=O)CNC(C)=O	-168.0	-171.9	>99
C=C(C)C(=O)CC(O)=CN=C(C)O	C=C(C)C(O)=CC(=O)CNC(C)=O	-87.6	-86.5	>99
C=C(O)N=CC(O)=CC(O)=C(C)C	C=C(C)C(O)=CC(=O)CNC(C)=O	-134.6	-135.0	>99
C=C(O)NC=C(O)CC(=O)C(=C)C	C=C(C)C(O)=CC(=O)CNC(C)=O	-149.8	-150.2	>99